**Enthalpies of isomers of C5H9ClO2 (computed, gas phase, 298.15 K, machine-learned potential, ±0.8 kJ/mol)**

| isomer | enthalpy above the lowest of these (kJ/mol) |
| --- | --- |
| OC[C@H]1C[C@H](Cl)CO1 | 0.0 |
| OC[C@H]1C[C@@H](Cl)CO1 | 2.4 |